**Calculated enthalpies of isomers (gas phase, 298.15 K)**

**C14H14F3NO3 (±0.9 kcal/mol)**

| isomer | relative enthalpy (kcal/mol) |
| --- | --- |
| O=C(O[C@@]1(C(F)(F)F)Cc2ccccc2N1)[C@H]1CCCO1 | 26.7 |
| NC(=O)c1ccccc1OC(=O)[C@@H]1CC[C@@H](C(F)(F)F)C1 | 0.0 |

**C8H13NO3 (±0.2 kcal/mol)**

| isomer | relative enthalpy (kcal/mol) |
| --- | --- |
| CCCOC(=O)/C=C/NC(C)=O | 5.6 |
| CCCOC(=O)/C=C\NC(C)=O | 0.0 |

**C5H8FNO (±0.18 kcal/mol)**

| isomer | relative enthalpy (kcal/mol) |
| --- | --- |
| NCCC(=O)/C=C/F | 0.0 |
| NCCC(=O)/C=C\F | 1.1 |